Calculated interaction energies (gas phase, molecules kept rigid in the shapes that they have in contact, zero with the same shapes far apart, from a machine-learned potential, ±0.004 eV)

[SH-] and c1cc[nH]c1, S···H:

distance (Å),energy (eV)
1.75,-0.663
1.95,-0.899
2.15,-0.953
2.35,-0.921
2.55,-0.850
2.85,-0.727
3.15,-0.610
3.65,-0.454
4.15,-0.344
5.15,-0.209
6.15,-0.135
8.15,-0.074

S and CC(C)=O, S···O:

distance (Å),energy (eV)
3.10,-0.072
3.30,-0.142
3.50,-0.158
3.70,-0.149
3.90,-0.131
4.20,-0.101
4.50,-0.076
5.00,-0.047
5.50,-0.030
6.50,-0.014
7.50,-0.007
9.50,-0.003

O=C[C@@H](F)Cl and ClC(Cl)Cl, C···Cl:

distance (Å),energy (eV)
2.95,-0.069
3.15,-0.155
3.35,-0.175
3.55,-0.165
3.75,-0.144
4.05,-0.109
4.35,-0.080
4.85,-0.047
5.35,-0.028
6.35,-0.011
7.35,-0.005
9.35,-0.002

C[N+](=O)[O-] and ClCl, O···Cl:

distance (Å),energy (eV)
2.43,-0.040
2.63,-0.112
2.83,-0.128
3.03,-0.119
3.23,-0.102
3.53,-0.074
3.83,-0.052
4.33,-0.028
4.83,-0.016
5.83,-0.004
6.83,-0.001
8.83,0.000

COCC(=O)F and F, O···H:

distance (Å),energy (eV)
1.28,0.007
1.48,-0.313
1.68,-0.376
1.88,-0.345
2.08,-0.286
2.38,-0.201
2.68,-0.136
3.18,-0.071
3.68,-0.039
4.68,-0.012
5.68,-0.004
7.68,-0.001

N#CCCCCl and COC=O, C···O:

distance (Å),energy (eV)
2.78,-0.145
2.98,-0.227
3.18,-0.246
3.38,-0.235
3.58,-0.211
3.88,-0.170
4.18,-0.134
4.68,-0.088
5.18,-0.058
6.18,-0.026
7.18,-0.013
9.18,-0.004